## Geometry (calculated, gas phase, Å, at the energy minimum)

36
C15H20O
H -0.2066 0.5199 -2.5366
H 3.1339 -1.6751 -3.8776
C -2.4722 1.7046 3.3845
H 0.9548 -1.7720 -2.6493
H -2.7818 -0.6157 -1.6014
H 3.9598 -1.2114 -2.3788
C -1.4501 -0.3442 4.1150
H 1.8829 0.4863 -3.8601
C 0.2530 0.7863 0.9037
H 1.9484 -2.1419 -1.2290
H -1.3847 -1.1630 4.8177
C -1.8976 -1.2794 -1.5337
H 0.5369 1.8403 -1.6592
H 3.2842 1.1282 -2.9786
H 2.3249 0.2907 -0.8539
C 1.8090 -1.4464 -2.0551
C -1.6021 1.7506 2.3025
H 0.1591 -1.0717 2.8948
C 2.5434 0.3316 -3.0057
H -1.3687 1.0949 -0.4435
H -0.1653 -1.7151 -0.3857
H 1.0788 0.0868 1.0469
H 0.6912 1.7824 0.8014
H -3.2041 2.4883 3.5209
C 0.3652 0.7593 -1.6341
H -3.0779 0.6150 5.1348
C 3.0313 -1.1309 -2.9422
C -0.5805 -0.2924 3.0294
C -0.4858 0.4466 -0.3984
C -0.6465 0.7513 2.1081
C -0.9875 -1.0017 -0.3759
H -1.5701 -1.1555 0.5380
O -1.7240 -2.1403 -2.3631
C 1.7114 0.0671 -1.7296
C -2.4006 0.6532 4.2936
H -1.6619 2.5734 1.6006

Structure: O=CC[C@@H](Cc1ccccc1)CC1CCC1

28
C11H13NO3
C 0.8957 -0.0745 0.3661
O 1.3824 2.0334 -2.9782
H -0.5177 0.5520 -2.7620
C -1.9571 1.3761 2.4278
H -0.1615 -1.1811 -1.1229
H -2.3071 2.3443 2.7576
H 1.6076 -0.7441 -2.9715
O 0.8156 2.7837 -1.0237
H -2.7362 -1.9135 2.6155
C -0.3322 0.0449 1.2272
N 0.7362 1.9792 -1.9411
H -1.0010 1.1590 -1.1439
C 1.7818 -0.7845 -1.8914
C -2.6590 0.2274 2.7723
H 1.4944 0.8353 0.4371
C -1.0441 -1.1041 1.5785
C 0.5517 -0.3534 -1.1041
C -2.1986 -1.0152 2.3459
H 3.1570 -2.5109 -2.0600
C 2.2188 -2.1895 -1.5760
H 1.5079 -0.9014 0.7264
H -0.2573 2.1805 1.3853
C -0.1793 0.8130 -1.7642
C -0.8000 1.2850 1.6585
H -3.5555 0.2977 3.3716
H -0.6815 -2.0717 1.2525
H 2.6312 -0.1168 -1.7180
O 1.6076 -2.9507 -0.8652

Structure: O=CC[C@@H](Cc1ccccc1)C[N+](=O)[O-]

33
C15H16O2
C 0.9224 -0.5547 -1.1784
O 2.1989 1.4234 0.8895
H -1.7064 2.4879 -4.7644
C 0.0358 2.3063 -3.5218
H -2.6235 0.2902 -4.0863
C -0.9993 -0.1524 -2.7588
C -0.1297 0.8025 0.7170
C -0.4602 -1.5229 4.5916
C 0.3064 -1.5577 2.4891
H -0.5515 -1.3722 5.6523
H 1.9634 -1.0142 1.3250
C -1.1721 1.8726 -4.0546
C -1.6875 0.6377 -3.6717
C 0.7199 1.5124 -2.6055
C 0.2115 0.2757 -2.2108
H -0.7778 -1.0734 0.0095
H -0.7223 0.7245 1.6348
C 1.0307 1.6974 1.0386
H 1.9307 -0.1699 -1.0297
H -0.7592 1.3561 0.0126
H -1.4057 -1.1135 -2.4683
H 1.6597 1.8536 -2.1897
C 0.1879 -0.5857 0.1699
H -2.3525 -2.5211 3.9536
H 1.5621 -0.6885 4.0288
H 0.7448 2.6863 1.4428
H 0.4477 3.2610 -3.8178
O -0.9350 -2.1279 2.4963
C 0.9751 -1.4443 1.1705
C -1.3804 -2.0979 3.7831
H 1.1110 -2.4396 0.7403
H 1.0142 -1.5844 -1.5324
C 0.6413 -1.1672 3.7450

Structure: O=CC[C@@H](Cc1ccccc1)Cc1ccco1

27
C12H12O3
H -0.1284 -1.6604 1.1023
H 1.7094 -2.9388 -3.1968
H 0.3334 2.9409 -2.0869
C 2.7639 -0.9169 -0.8207
H 4.0981 -2.2312 -2.0809
C 3.1158 -1.8755 -1.8268
H -0.5801 0.6628 -1.9179
C -0.2048 1.0973 -0.9873
O -0.9613 0.4988 2.5105
H -1.2298 -1.3516 -0.2317
O 1.7932 2.4199 -0.8147
C -2.8775 0.1302 1.4358
H -1.0757 1.5384 -0.4886
H -1.6457 1.6805 4.0653
O 0.9007 -1.6007 -1.8391
C -3.1447 0.9540 2.5785
H 3.4217 -0.3773 -0.1632
C 1.4156 -0.7875 -0.8672
H -4.0923 1.3479 2.8990
H 0.9935 0.5323 0.6880
C -1.5432 -0.1194 1.4421
C 1.9533 -2.2520 -2.4080
C -1.9509 1.1434 3.1870
C 0.7162 2.2359 -1.3273
C -0.6329 -0.8702 0.5430
H -3.5827 -0.2318 0.7085
C 0.4353 0.0310 -0.1027

Structure: O=CC[C@@H](Cc1ccco1)c1ccco1

24
C8H11BO3S
H 1.7361 3.1511 2.7090
H -0.9604 -0.8792 1.3642
C -0.0276 -1.6521 -0.3639
O -2.0433 0.9037 -0.1622
C 1.4211 2.6739 1.7655
H -0.1987 1.5632 2.5184
H 1.3321 0.7432 2.5531
H 0.3346 2.8941 -0.7256
H 1.1130 -3.4405 -3.1863
H -2.6507 1.4616 -0.6539
O 1.6849 3.2062 0.7104
H -1.4923 -3.2990 -2.8843
H -2.1270 -1.9078 -0.7304
C 0.0147 -0.8187 0.8791
C 0.5766 -2.9422 -2.3972
C 0.3680 0.6514 0.6027
C 0.6962 1.3697 1.9155
C -0.7728 -2.8537 -2.2149
C -1.1166 -2.1115 -1.0503
H 0.7464 -1.2418 1.5731
H 1.2780 0.6715 -0.0057
B -0.7773 1.4118 -0.1962
O -0.5639 2.5735 -0.8660
S 1.4289 -2.1286 -1.1540

Structure: O=CC[C@@H](Cc1cccs1)B(O)O

30
C12H16OS
C 1.7682 1.5303 1.0371
H 2.6570 1.5363 0.3960
H 0.6933 0.2213 -3.6031
H 1.3936 -1.3743 -3.2793
H 1.3580 2.5445 0.9690
S -1.3168 -1.9725 1.6104
C 2.2684 1.3296 2.4407
H -0.4043 0.8204 2.3404
H -1.1038 -0.4707 -2.0001
H -4.4475 -1.6710 -0.1293
C -2.8015 -2.5337 0.9638
C 1.9098 0.2479 -1.7867
H 1.1359 -0.4949 0.8450
C 1.0128 -0.4652 -2.8203
H 0.2156 1.5050 -1.2564
H 2.9543 2.1128 2.8123
C -3.4871 -1.5313 0.3421
H -3.1559 0.6274 -0.0456
H -3.0892 -3.5644 1.0824
C 0.6403 0.5425 -0.9514
H 0.0384 -1.5462 -1.1820
H 2.5160 1.0872 -2.1233
C 0.7590 0.4931 0.5618
C -2.7902 -0.2911 0.3901
C -0.0618 -0.6043 -1.7224
O 1.9859 0.3891 3.1429
H -1.0197 1.6547 0.9185
C -1.5912 -0.3696 1.0411
H 2.5478 -0.4670 -1.2634
C -0.5855 0.7142 1.2697

Structure: O=CC[C@@H](Cc1cccs1)C1CCC1